Bond strengths of C1CCCSCC1, calculated (isolated molecules, 298.15 K, ±1.8 kJ/mol):

| bond | radicals formed | bond dissociation enthalpy (kJ/mol) |
| --- | --- | --- |
| C-H | [CH]1CCCSCC1 + hydrogen atom ([H]) | 403.3 |
| C-H | [CH]1CCCCSC1 + hydrogen atom ([H]) | 403.0 |
| C-H | [CH]1CCCCCS1 + hydrogen atom ([H]) | 382.5 |